Electron affinities of radicals, calculated (isolated molecules, 298.15 K, from a machine-learned potential, ±2 kJ/mol):

radical	anion	electron affinity (kJ/mol)
[O]CC=CCC1CC1	[O-]CC=CCC1CC1	190.4
CN[CH]C(=O)O	CN[CH-]C(=O)O	102.3
NCc1cccc2c1[N]C(Cc1ccccc1)=C2	NCc1cccc2cc(Cc3ccccc3)[n-]c12	260.1
N#C[C]1CC(Cl)C(=O)O1	N#C[C-]1CC(Cl)C(=O)O1	209.1
N#CC1C[C](Cl)C(=O)O1	N#CC1C[C-](Cl)C(=O)O1	248.0